## Computed conformers (isolated molecules, atoms numbered as in the SMILES, hydrogens last, from a machine-learned potential, ±0.4 kJ/mol)

### Clc1c(C#C[C@H]2CC[C@H](Oc3ccsc3)C2)oc2ccccc12

conformer: shape | energy above the lowest (kJ/mol)
1: C8-C9-O10-C11 169°; C9-O10-C11-C12 180° | 0.0
2: C8-C9-O10-C11 172°; C9-O10-C11-C12 180° | 0.3
3: C8-C9-O10-C11 77°; C9-O10-C11-C12 -178° | 1.1
4: C8-C9-O10-C11 170°; C9-O10-C11-C12 -179° | 1.4
5: C8-C9-O10-C11 165°; C9-O10-C11-C12 178° | 1.9

### Clc1c(C#C[C@H]2CC[C@@H](Oc3ccsc3)C2)oc2ccccc12

1: C8-C9-O10-C11 -173°; C9-O10-C11-C12 -179° | 0.0
2: C8-C9-O10-C11 -173°; C9-O10-C11-C12 179° | 0.0
3: C8-C9-O10-C11 -77°; C9-O10-C11-C12 -179° | 0.5
4: C8-C9-O10-C11 -166°; C9-O10-C11-C12 180° | 6.0
5: C8-C9-O10-C11 -166°; C9-O10-C11-C12 179° | 6.3